Reaction enthalpies from bond strengths, computed (gas phase, 298.15 K, bond dissociation enthalpies in kcal/mol, ±0.6 kcal/mol):

COC(=O)CN(C)C(=O)CCO + C -> CN(C)C(=O)CCO + COC(C)=O: ΔH 3.5 kcal/mol
  broken: N-C in COC(=O)CN(C)C(=O)CCO 86.8, C-H in C 104.7
  formed: N-C in CN(C)C(=O)CCO 89.5, C-H in COC(C)=O 98.5